Calculated positions (Å), relaxed molecules. Atoms in no particular order

atom x y z
C1 0.161 -0.317 -1.073
C2 -0.817 -2.011 -2.722
H3 1.004 3.192 3.689
H4 0.395 0.534 -3.055
P5 1.309 1.171 2.415
H6 -1.114 0.836 2.669
H7 -0.633 -1.448 -3.624
H8 1.680 3.538 2.091
C9 -0.479 -1.565 -1.467
C10 0.945 0.999 0.628
H11 -1.768 -3.812 -3.580
N12 1.360 1.984 -0.180
C13 -0.210 0.415 3.107
C14 -1.543 -3.781 -1.429
C15 -1.429 -3.287 -2.701
C16 0.549 0.657 -1.995
S17 -0.912 -2.710 -0.259
H18 -0.055 3.212 2.260
H19 -0.193 -0.657 2.926
N20 0.363 -0.141 0.239
H21 1.481 2.587 -2.144
H22 -0.216 0.586 4.184
H23 -1.966 -4.724 -1.124
C24 0.938 2.953 2.629
C25 1.151 1.793 -1.485

Bonds of each atom but hydrogen, with their lengths:
C1: C9 1.457, C16 1.396, N20 1.339
C2: H7 1.079, C9 1.374, C15 1.415
P5: C10 1.832, C13 1.832, C24 1.833
C9: C1 1.457, C2 1.374, S17 1.720
C10: P5 1.832, N12 1.340, N20 1.338
N12: C10 1.340, C25 1.335
C13: P5 1.832, H6 1.089, H19 1.087, H22 1.091
C14: C15 1.369, S17 1.707, H23 1.078
C15: C2 1.415, H11 1.079, C14 1.369
C16: C1 1.396, H4 1.078, C25 1.383
S17: C9 1.720, C14 1.707
N20: C1 1.339, C10 1.338
C24: H3 1.089, P5 1.833, H8 1.087, H18 1.091
C25: N12 1.335, C16 1.383, H21 1.083

Aromatic bonds: C1:C16, C1:N20, C2:C9, C2:C15, C9:S17, C10:N12, C10:N20, N12:C25, C14:C15, C14:S17, C16:C25

SMILES: CP(C)c1nccc(-c2cccs2)n1

Atoms in the order of the SMILES: C24, P5, C13, C10, N12, C25, C16, C1, C9, C2, C15, C14, S17, N20

atom x y z
C1 0.389 0.632 -0.467
H2 -0.924 -1.102 -0.134
H3 0.767 -1.060 -3.482
H4 -0.049 -1.758 3.338
H5 1.207 1.124 0.047
H6 -1.080 1.888 0.647
H7 -1.733 1.094 -0.857
C8 -0.980 1.095 -0.082
H9 1.031 1.124 -2.492
C10 0.548 -0.905 -2.436
O11 -0.301 -1.734 2.412
H12 0.464 1.337 2.281
O13 0.368 0.484 2.704
C14 -0.486 -0.263 0.387
B15 -0.125 -0.493 1.878
H16 0.221 -1.762 -1.863
C17 0.683 0.299 -1.881

Bonds of each atom but hydrogen, with their lengths:
C1: H5 1.084, C8 1.496, C14 1.515, C17 1.482
C8: C1 1.496, H6 1.082, H7 1.081, C14 1.519
C10: H3 1.080, H16 1.082, C17 1.333
O11: H4 0.960, B15 1.362
O13: H12 0.957, B15 1.371
C14: C1 1.515, H2 1.080, C8 1.519, B15 1.551
B15: O11 1.362, O13 1.371, C14 1.551
C17: C1 1.482, H9 1.084, C10 1.333

Double bond: C10=C17

SMILES: C=C[C@H]1C[C@@H]1B(O)O

Atoms in the order of the SMILES: C10, C17, C1, C8, C14, B15, O13, O11